Calculated bond dissociation enthalpies (gas phase, 298.15 K, machine-learned potential, ±2 kJ/mol)

C#CCC(=O)N(C)CC(C)=O:

| bond | radicals formed | bond dissociation enthalpy (kJ/mol) |
| --- | --- | --- |
| C-C | C#C[CH2] + CC(=O)CN(C)[C]=O | 312 |
| C-C | C#CCC(=O)N([CH2])C + C[C]=O (acetyl radical) | 324 |
| C-N | C#CCC(=O)[N]C + [CH2]C(C)=O | 354 |
| C-H | C#CCC(=O)N(C)[CH]C(C)=O + [H] (hydrogen atom) | 357 |
| C-C | C#CCC(=O)N(C)C[C]=O + [CH3] (methyl radical) | 358 |
| C-H | C#C[CH]C(=O)N(C)CC(C)=O + [H] (hydrogen atom) | 369 |
| C-N | C#CCC(=O)[N]CC(C)=O + [CH3] (methyl radical) | 379 |
| C-N | C#CC[C]=O + C[N]CC(C)=O | 389 |
| C-H | C#CCC(=O)N([CH2])CC(C)=O + [H] (hydrogen atom) | 391 |
| C-H | C#CCC(=O)N(C)CC([CH2])=O + [H] (hydrogen atom) | 405 |
| C-C | [C]#C + [CH2]C(=O)N(C)CC(C)=O | 505 |
| C-H | [C]#CCC(=O)N(C)CC(C)=O + [H] (hydrogen atom) | 558 |

C#CCC(=O)N(C)CC(C)C:

| bond | radicals formed | bond dissociation enthalpy (kJ/mol) |
| --- | --- | --- |
| C-C | C#C[CH2] + CC(C)CN(C)[C]=O | 306 |
| C-C | C#CCC(=O)N([CH2])C + C[CH]C (isopropyl radical) | 345 |
| C-H | C#C[CH]C(=O)N(C)CC(C)C + [H] (hydrogen atom) | 368 |
| C-C | C#CCC(=O)N(C)C[CH]C + [CH3] (methyl radical) | 371 |
| C-N | C#CCC(=O)[N]CC(C)C + [CH3] (methyl radical) | 372 |
| C-N | C#CCC(=O)[N]C + [CH2]C(C)C | 381 |
| C-N | C#CC[C]=O + C[N]CC(C)C | 385 |
| C-H | C#CCC(=O)N([CH2])CC(C)C + [H] (hydrogen atom) | 389 |
| C-H | C#CCC(=O)N(C)[CH]C(C)C + [H] (hydrogen atom) | 395 |
| C-H | C#CCC(=O)N(C)C[C](C)C + [H] (hydrogen atom) | 405 |
| C-H | C#CCC(=O)N(C)CC([CH2])C + [H] (hydrogen atom) | 427 |
| C-C | [C]#C + [CH2]C(=O)N(C)CC(C)C | 506 |
| C-H | [C]#CCC(=O)N(C)CC(C)C + [H] (hydrogen atom) | 558 |